Bonds broken and formed, calculated (gas phase, 298.15 K, bond dissociation enthalpies in kJ/mol, from a machine-learned potential, ±2 kJ/mol):

CCNC(=O)NCC(=O)OC + hydrogen peroxide, OO -> methanol, CO + COC(=O)CNC(=O)NCO: ΔH -218.5 kJ/mol
  broken: C-C in CCNC(=O)NCC(=O)OC 350.8, O-O in hydrogen peroxide, OO 209.5
  formed: C-O in methanol, CO 384.1, C-O in COC(=O)CNC(=O)NCO 394.7

NC(=O)C(C=O)Cc1cccs1 + hydrogen, [H][H] -> NC(=O)CC=O + 2-methylthiophene, Cc1cccs1: ΔH -34.6 kJ/mol
  broken: C-C in NC(=O)C(C=O)Cc1cccs1 271.1, H-H in hydrogen, [H][H] 435.4
  formed: C-H in NC(=O)CC=O 377.1, C-H in 2-methylthiophene, Cc1cccs1 364.0

CC(C)CC(C)CC(N)=O + hydrogen, [H][H] -> formamide, NC=O + CC(C)CC(C)C: ΔH -15.3 kJ/mol
  broken: C-C in CC(C)CC(C)CC(N)=O 367.7, H-H in hydrogen, [H][H] 435.4
  formed: C-H in formamide, NC=O 392.6, C-H in CC(C)CC(C)C 425.8

CSSCc1ccc(N)cc1 + hydrogen, [H][H] -> CSSCc1ccccc1 + ammonia, N: ΔH -48.8 kJ/mol
  broken: C-N in CSSCc1ccc(N)cc1 436.9, H-H in hydrogen, [H][H] 435.4
  formed: C-H in CSSCc1ccccc1 472.5, N-H in ammonia, N 448.6